**Deprotonation enthalpies, calculated (gas phase, 298.15 K, ±0.6 kcal/mol)**

CSCOO:

ion formed: atom; deprotonation enthalpy (kcal/mol)
- CSCO[O-]: O; 363.8

OB(O)c1cncc(Oc2ccccc2B(O)O)c1:

- [O-]B(O)c1ccccc1Oc1cncc(B(O)O)c1: O; 337.2
- [O-]B(O)c1cncc(Oc2ccccc2B(O)O)c1: O; 340.2

CC(N)(C#N)CCl:

- CC([NH-])(C#N)CCl: N; 367.2

SC1CCC(Cl)CC1:

- [S-]C1CCC(Cl)CC1: S; 347.3

O=C(O)c1cnc(Cc2ccccc2)nc1:

- O=C([O-])c1cnc(Cc2ccccc2)nc1: O; 330.9

N#Cc1cccc2cc(Cl)[nH]c12:

- N#Cc1cccc2cc(Cl)[n-]c12: N; 329.8

CCc1cccc(S(=O)(=O)NCNC(C)=O)c1:

- CCc1cccc(S(=O)(=O)[N-]CNC(C)=O)c1: N; 340.6
- CCc1cccc(S(=O)(=O)NC[N-]C(C)=O)c1: N; 342.7
- [CH2-]C(=O)NCNS(=O)(=O)c1cccc(CC)c1: C; 358.2

CC(=O)c1cc([N+](=O)[O-])nc(S(C)(=O)=O)n1:

- [CH2-]C(=O)c1cc([N+](=O)[O-])nc(S(C)(=O)=O)n1: C; 336.5
- [CH2-]S(=O)(=O)c1nc(C(C)=O)cc([N+](=O)[O-])n1: C; 351.2